## Isomers (computed, gas phase, 298.15 K, ±0.2 kcal/mol)

### C7H7NO2

isomer	ΔH relative to the lowest isomer listed (kcal/mol)
C=C/C=C(/OC)C(=O)C#N	1.3
C=C/C=C(\OC)C(=O)C#N	0.0

### C12H20N2OS

isomer	ΔH relative to the lowest isomer listed (kcal/mol)
C[C@]1(CN)OC[C@H]2CCC[C@H]2SC[C@@H]1C#N	3.5
C[C@]1(CN)OC[C@H]2CCC[C@@H]2SC[C@H]1C#N	0.2
C[C@]1(CN)OC[C@@H]2CCC[C@H]2SC[C@H]1C#N	1.9
C[C@]1(CN)OC[C@H]2CCC[C@H]2SC[C@H]1C#N	0.0